# Computed electron affinities of radicals (gas phase, 298.15 K, ±0.02 eV)

radical: anion; electron affinity (eV)
NCC1CC[N]1: NCC1CC[N-]1; 0.864
[NH]CC1CCN1: [NH-]CC1CCN1; 1.009
COC(=O)CN[CH]C(=O)O: COC(=O)CN[CH-]C(=O)O; 1.340
COC(=O)[CH]NCC(=O)O: COC(=O)[CH-]NCC(=O)O; 1.724
[CH2]C(=O)Nc1ccc2cc(C(N)=O)oc2c1: [CH2-]C(=O)Nc1ccc2cc(C(N)=O)oc2c1; 2.164
COC(=O)c1cccc(C=CC[S])c1: COC(=O)c1cccc(C=CC[S-])c1; 2.390
CC(=O)[N]c1ccc2cc(C(N)=O)oc2c1: CC(=O)[N-]c1ccc2cc(C(N)=O)oc2c1; 2.945
CC(=O)Nc1ccc2cc(C([NH])=O)oc2c1: CC(=O)Nc1ccc2cc(C([NH-])=O)oc2c1; 3.253
[C]#Cc1cnc([N+](=O)[O-])cn1: [C-]#Cc1cnc([N+](=O)[O-])cn1; 4.228